# Enthalpies of isomers of C9H18NP, calculated (isolated molecules, 298.15 K, ±2 kJ/mol)

isomer	relative enthalpy (kJ/mol)
CP(C)C[C@@H](C#N)C(C)(C)C	0.0
CN(/C=C/P(C)C)CC1CC1	166.6